## Computed conformers (isolated molecules, atoms numbered as in the SMILES, hydrogens last, machine-learned potential, ±0.1 kcal/mol)

### C[C@@H]1CC[C@H]2CN[C@@H]2CC1

conformer: shape | energy above the lowest (kcal/mol)
1: differs in other angles | 0.00
2: differs in other angles | 2.32
3: differs in other angles | 5.08
4: differs in other angles | 7.78

### C[C@@H]1CC[C@H]2CN[C@H]2CC1

1: differs in other angles | 0.00
2: differs in other angles | 2.12
3: differs in other angles | 4.92
4: differs in other angles | 7.12

### FC(F)c1ccc([C@@H]2CO2)s1

1: F1-C2-C4-C5 128°; C6-C7-C8-C9 61° | 0.00
2: F1-C2-C4-C5 -13°; C6-C7-C8-C9 58° | 0.61
3: F1-C2-C4-C5 7°; C6-C7-C8-C9 57° | 0.70
4: F1-C2-C4-C5 122°; C6-C7-C8-C9 -72° | 1.59

### C=C[C@@H](C#N)S/C=C/c1ccc(Cl)cc1

1: C1-C2-C3-C4 -8°; C2-C3-S6-C7 -68°; C3-S6-C7-C8 135°; C7-C8-C9-C10 170° | 0.00
2: C1-C2-C3-C4 -8°; C2-C3-S6-C7 -64°; C3-S6-C7-C8 -133°; C7-C8-C9-C10 15° | 0.23
3: C1-C2-C3-C4 -8°; C2-C3-S6-C7 -64°; C3-S6-C7-C8 -128°; C7-C8-C9-C10 -160° | 0.25
4: C1-C2-C3-C4 -7°; C2-C3-S6-C7 176°; C3-S6-C7-C8 -140°; C7-C8-C9-C10 -171° | 0.94
5: C1-C2-C3-C4 129°; C2-C3-S6-C7 -172°; C3-S6-C7-C8 -136°; C7-C8-C9-C10 -173° | 1.43

### C=C[C@@H](C#N)S/C=C\c1ccc(Cl)cc1

1: C1-C2-C3-C4 -5°; C2-C3-S6-C7 -64°; C3-S6-C7-C8 157°; C7-C8-C9-C10 27° | 0.00
2: C1-C2-C3-C4 -5°; C2-C3-S6-C7 -65°; C3-S6-C7-C8 -162°; C7-C8-C9-C10 154° | 0.07
3: C1-C2-C3-C4 -7°; C2-C3-S6-C7 171°; C3-S6-C7-C8 -158°; C7-C8-C9-C10 151° | 0.88
4: C1-C2-C3-C4 -6°; C2-C3-S6-C7 163°; C3-S6-C7-C8 131°; C7-C8-C9-C10 135° | 2.20

### O=C(O)[C@@H](CB(O)O)c1ccc(Cl)cc1

1: O1-C2-O3-H16 0°; O1-C2-C4-C5 -17°; C2-C4-C5-B6 -57°; C4-C5-B6-O7 154°; C5-B6-O7-H20 -5° | 0.00
2: O1-C2-O3-H16 -2°; O1-C2-C4-C5 -30°; C2-C4-C5-B6 -176°; C4-C5-B6-O7 -149°; C5-B6-O7-H20 -177° | 3.32
3: O1-C2-O3-H16 -176°; O1-C2-C4-C5 159°; C2-C4-C5-B6 -167°; C4-C5-B6-O7 42°; C5-B6-O7-H20 178° | 7.78